# Geometry, calculated (gas phase, Å, at the energy minimum)

27
C9H11N3O4
C 0.928 -0.596 0.529
C -2.384 0.248 -0.406
H -0.110 -2.442 -0.705
O 1.208 0.686 1.034
N 0.011 2.559 -1.264
C 1.837 -0.944 -0.646
C -0.525 -0.738 0.061
C -1.643 -0.099 0.893
N -1.043 -1.041 -3.499
C -0.393 1.475 -1.247
C 1.365 0.714 2.444
H 2.715 0.880 -0.525
H 1.083 -1.366 1.290
H 1.539 1.750 2.719
H 2.219 0.106 2.750
H 0.468 0.352 2.950
H -2.140 -0.757 1.599
C -1.011 -0.496 -2.479
O 1.689 -2.013 -1.224
N 2.740 -0.014 -0.982
O -0.838 -2.072 -0.174
H -1.290 0.811 1.380
C -1.003 0.153 -1.179
O -3.126 1.410 -0.510
H -3.010 -0.572 -0.742
H -2.581 2.163 -0.260
H 3.295 -0.158 -1.806

Structure: CO[C@H](C(N)=O)[C@@]1(O)C[C@@H](O)C1(C#N)C#N

18
C6H9NO2
H 0.308 -1.368 -1.293
C 0.818 0.390 -2.412
C -0.153 -0.436 -1.618
H 1.161 -0.862 2.737
H 0.304 -1.100 4.286
H -0.316 -1.796 2.763
C 0.596 0.809 -3.656
C -0.607 0.304 3.023
C 0.190 -0.950 3.218
N -0.333 -0.156 0.749
C -0.619 0.302 -0.404
H -1.016 -0.678 -2.240
H -1.176 1.229 -0.512
O -0.862 0.707 1.736
O -1.043 0.991 3.900
H 1.744 0.652 -1.913
H 1.325 1.401 -4.189
H -0.321 0.562 -4.175

Structure: C=CC/C=N/OC(C)=O

25
C9H14N2
H 0.196 -3.191 -0.240
H -1.754 3.387 -0.267
H -2.459 0.980 1.554
C 2.038 -0.269 -0.379
H -0.945 -1.296 -1.361
N 0.895 0.553 -0.742
C 0.448 -2.168 0.039
C -0.322 0.222 0.004
N 2.675 0.059 2.165
H -1.593 -1.482 0.270
H -3.497 1.631 0.207
C 2.421 -0.101 1.047
C -0.700 -1.221 -0.298
C -2.502 1.476 0.595
H 1.110 1.534 -0.613
C 1.725 -1.736 -0.671
H -0.155 0.315 1.090
C -1.461 2.524 0.310
H 0.617 -2.164 1.119
C -1.401 1.190 -0.381
H -1.666 1.173 -1.430
H 2.893 0.049 -0.975
H 2.569 -2.358 -0.375
H -0.730 2.716 1.083
H 1.599 -1.822 -1.751

Structure: N#C[C@H]1CCC[C@H](C2CC2)N1

29
C7H14BClN2O4
Cl 3.013 -0.423 2.385
H 1.337 -1.956 1.878
C -0.529 2.149 2.272
H -0.175 -1.929 -0.434
H 2.134 -1.661 -0.409
O -1.461 -0.376 -3.459
H 1.423 1.521 2.383
H -0.245 3.197 2.228
H -0.523 1.118 -3.570
B 0.155 1.221 -1.793
C 1.527 -0.935 1.557
H -0.849 1.905 3.290
H 2.056 0.100 -0.258
O -0.607 -0.419 0.855
O -0.037 1.749 -3.017
C -1.930 -2.044 -1.861
H -2.777 -2.185 -2.524
N -0.290 -0.184 -1.506
C 0.301 -0.085 1.886
H -1.366 1.992 1.596
H -0.172 -0.373 2.830
N 0.597 1.328 1.829
H 0.734 1.704 0.081
C 0.104 -0.888 -0.312
C 1.592 -0.834 0.044
H -1.290 -2.922 -1.934
O 0.754 1.983 -0.857
C -1.205 -0.807 -2.344
H -2.273 -1.946 -0.833

Structure: CN[C@H]1O[C@@H](N(B(O)O)C(C)=O)C[C@H]1Cl

29
C7H14BClN2O4
H 0.356 1.471 0.920
C -3.889 -1.109 0.208
N -1.579 -0.134 0.073
O -2.157 -0.945 2.296
H 4.060 -1.051 0.924
H 0.844 -0.630 1.183
H -4.713 -1.234 -0.485
H -3.474 -2.072 0.490
H 3.809 0.655 0.599
C -0.621 0.529 -0.786
C 1.650 0.069 -1.140
H 2.110 -1.602 -0.168
H 4.231 -0.435 -0.730
N 2.235 -0.611 0.014
H -1.180 0.904 -1.635
H -4.241 -0.631 1.118
H -1.745 -1.256 3.105
C 0.191 1.649 -0.140
C 3.661 -0.345 0.200
C -2.872 -0.240 -0.481
O 0.101 -0.748 1.808
Cl 1.438 2.433 -2.436
O -3.163 0.338 -1.508
H 2.212 -0.129 -2.058
O 0.345 -0.417 -1.295
H -0.295 2.613 -0.264
H 2.353 1.989 -0.329
B -1.182 -0.627 1.391
C 1.516 1.568 -0.874

Structure: CN[C@H]1O[C@@H](N(B(O)O)C(C)=O)C[C@@H]1Cl

28
C7H17N3O
H -2.046 1.938 0.674
H -2.792 -0.831 -1.651
H -2.715 -2.033 -0.344
C 3.322 -0.240 0.159
C -2.648 1.275 0.056
H -2.553 1.585 -0.993
N -2.263 -0.110 0.289
H -0.712 -0.549 2.221
H 1.756 0.262 -1.853
H 3.478 -1.269 -0.187
H 3.834 1.480 -0.509
N -0.862 -0.367 0.172
H -0.195 1.042 1.619
H -4.057 -0.874 -0.414
H -0.185 1.375 -0.855
N 1.926 0.121 0.214
H 1.232 -1.301 -1.191
H -3.689 1.390 0.352
H -0.723 0.023 -1.874
H 1.260 -1.607 1.246
C 1.253 -0.511 1.340
H 1.776 -0.241 2.258
C -0.187 -0.040 1.415
C -2.990 -1.010 -0.584
H 3.726 -0.146 1.171
C 1.232 -0.212 -1.025
O 4.022 0.569 -0.752
C -0.199 0.281 -0.954

Structure: CN(C)N1CCN(CO)CC1